Computed positions (Å), a relaxed molecule. Atoms in no particular order

atom x y z
H1 -0.150 -2.537 1.883
O2 0.206 -1.651 1.978
H3 2.146 -0.106 0.932
C4 0.120 0.560 1.186
H5 0.984 -0.522 -1.312
H6 1.929 1.624 0.686
H7 0.243 0.817 2.239
H8 -3.299 -0.317 -0.342
H9 -1.841 0.597 -0.725
H10 -1.785 -2.270 0.459
H11 -0.561 1.285 0.745
H12 -2.222 -0.866 -1.614
C13 1.488 0.646 0.490
H14 2.154 2.293 -1.614
C15 -1.485 -1.229 0.363
H16 1.652 1.131 -2.960
C17 -2.249 -0.405 -0.625
C18 1.748 1.331 -1.903
C19 -0.469 -0.811 1.123
C20 1.390 0.431 -0.987

Bonds of each atom but hydrogen, with their lengths:
O2: H1 0.960, C19 1.376
C4: H7 1.091, H11 1.088, C13 1.537, C19 1.493
C13: H3 1.093, C4 1.537, H6 1.091, C20 1.496
C15: H10 1.088, C17 1.496, C19 1.336
C17: H8 1.091, H9 1.086, H12 1.091, C15 1.496
C18: H14 1.083, H16 1.080, C20 1.333
C19: O2 1.376, C4 1.493, C15 1.336
C20: H5 1.086, C13 1.496, C18 1.333

Double bonds: C15=C19, C18=C20

SMILES: C=CCC/C(O)=C\C

Atoms in the order of the SMILES: C18, C20, C13, C4, C19, O2, C15, C17